**Conformers, computed (isolated molecules, atoms numbered as in the SMILES, hydrogens last, ±0.4 kJ/mol)**

CC(C)(C)CNS(=O)(=O)c1cccc(C=O)c1

| conformer | shape | ΔE (kJ/mol) |
| --- | --- | --- |
| 1 | C1-C2-C5-N6 -58°; C2-C5-N6-S7 -150°; C5-N6-S7-O8 52°; N6-S7-C10-C11 -86°; C13-C14-C15-O16 1° | 0.0 |
| 2 | C1-C2-C5-N6 -177°; C2-C5-N6-S7 -149°; C5-N6-S7-O8 -176°; N6-S7-C10-C11 93°; C13-C14-C15-O16 -2° | 0.1 |
| 3 | C1-C2-C5-N6 -61°; C2-C5-N6-S7 151°; C5-N6-S7-O8 32°; N6-S7-C10-C11 108°; C13-C14-C15-O16 -1° | 2.3 |
| 4 | C1-C2-C5-N6 59°; C2-C5-N6-S7 151°; C5-N6-S7-O8 33°; N6-S7-C10-C11 -69°; C13-C14-C15-O16 2° | 2.5 |
| 5 | C1-C2-C5-N6 178°; C2-C5-N6-S7 157°; C5-N6-S7-O8 31°; N6-S7-C10-C11 -71°; C13-C14-C15-O16 1° | 2.7 |

CC(C)(C)CNS(=O)(=O)c1cccc(CN)c1

| conformer | shape | ΔE (kJ/mol) |
| --- | --- | --- |
| 1 | C1-C2-C5-N6 58°; C2-C5-N6-S7 155°; C5-N6-S7-O8 176°; N6-S7-C10-C11 87°; C13-C14-C15-N16 38° | 0.0 |
| 2 | C1-C2-C5-N6 59°; C2-C5-N6-S7 158°; C5-N6-S7-O8 -53°; N6-S7-C10-C11 -90°; C13-C14-C15-N16 42° | 0.6 |
| 3 | C1-C2-C5-N6 -177°; C2-C5-N6-S7 -154°; C5-N6-S7-O8 -177°; N6-S7-C10-C11 -94°; C13-C14-C15-N16 130° | 0.8 |
| 4 | C1-C2-C5-N6 178°; C2-C5-N6-S7 150°; C5-N6-S7-O8 -52°; N6-S7-C10-C11 86°; C13-C14-C15-N16 96° | 1.5 |
| 5 | C1-C2-C5-N6 -178°; C2-C5-N6-S7 -143°; C5-N6-S7-O8 -164°; N6-S7-C10-C11 74°; C13-C14-C15-N16 40° | 3.0 |

CC(C)(C)c1cccc(S(=O)(=O)NCC#N)c1

| conformer | shape | ΔE (kJ/mol) |
| --- | --- | --- |
| 1 | C1-C2-C5-C6 121°; C8-C9-S10-O11 166°; C9-S10-N13-C14 -67°; S10-N13-C14-C15 84° | 0.0 |
| 2 | C1-C2-C5-C6 179°; C8-C9-S10-O11 -23°; C9-S10-N13-C14 98°; S10-N13-C14-C15 -83° | 5.7 |
| 3 | C1-C2-C5-C6 -2°; C8-C9-S10-O11 -163°; C9-S10-N13-C14 64°; S10-N13-C14-C15 175° | 7.7 |
| 4 | C1-C2-C5-C6 -180°; C8-C9-S10-O11 162°; C9-S10-N13-C14 -64°; S10-N13-C14-C15 -176° | 8.1 |
| 5 | C1-C2-C5-C6 -60°; C8-C9-S10-O11 -4°; C9-S10-N13-C14 -83°; S10-N13-C14-C15 170° | 9.6 |

CC(C)(C)c1cccc(S(=O)(=O)NCC(N)=O)c1

| conformer | shape | ΔE (kJ/mol) |
| --- | --- | --- |
| 1 | C1-C2-C5-C6 60°; C8-C9-S10-O11 21°; C9-S10-N13-C14 -50°; S10-N13-C14-C15 -73°; N13-C14-C15-N16 -35° | 0.0 |
| 2 | C1-C2-C5-C6 -1°; C8-C9-S10-O11 -166°; C9-S10-N13-C14 58°; S10-N13-C14-C15 -97°; N13-C14-C15-N16 163° | 0.2 |
| 3 | C1-C2-C5-C6 117°; C8-C9-S10-O11 -27°; C9-S10-N13-C14 61°; S10-N13-C14-C15 147°; N13-C14-C15-N16 -20° | 1.5 |
| 4 | C1-C2-C5-C6 -60°; C8-C9-S10-O11 154°; C9-S10-N13-C14 62°; S10-N13-C14-C15 147°; N13-C14-C15-N16 -20° | 2.2 |
| 5 | C1-C2-C5-C6 180°; C8-C9-S10-O11 36°; C9-S10-N13-C14 -78°; S10-N13-C14-C15 -93°; N13-C14-C15-N16 38°; hydrogen bond N16-H···O12 2.03 Å | 3.0 |

CC(C)(C)c1cccc(S(=O)(=O)NCC=O)c1

| conformer | shape | ΔE (kJ/mol) |
| --- | --- | --- |
| 1 | C1-C2-C5-C6 2°; C8-C9-S10-O11 -146°; C9-S10-N13-C14 -57°; S10-N13-C14-C15 104°; N13-C14-C15-O16 6° | 0.0 |
| 2 | C1-C2-C5-C6 -4°; C8-C9-S10-O11 8°; C9-S10-N13-C14 57°; S10-N13-C14-C15 -109°; N13-C14-C15-O16 -3° | 0.2 |
| 3 | C1-C2-C5-C6 0°; C8-C9-S10-O11 163°; C9-S10-N13-C14 -61°; S10-N13-C14-C15 100°; N13-C14-C15-O16 8° | 0.8 |
| 4 | C1-C2-C5-C6 1°; C8-C9-S10-O11 -21°; C9-S10-N13-C14 58°; S10-N13-C14-C15 65°; N13-C14-C15-O16 -145° | 3.9 |
| 5 | C1-C2-C5-C6 179°; C8-C9-S10-O11 -140°; C9-S10-N13-C14 -87°; S10-N13-C14-C15 -149°; N13-C14-C15-O16 5° | 4.7 |

CC(C)(C)c1cccc(S(=O)(=O)NCCO)c1

| conformer | shape | ΔE (kJ/mol) |
| --- | --- | --- |
| 1 | C1-C2-C5-C6 -121°; C8-C9-S10-O11 -22°; C9-S10-N13-C14 54°; S10-N13-C14-C15 77°; N13-C14-C15-O16 -81°; hydrogen bond O16-H···O12 1.90 Å | 0.0 |
| 2 | C1-C2-C5-C6 119°; C8-C9-S10-O11 -162°; C9-S10-N13-C14 64°; S10-N13-C14-C15 174°; N13-C14-C15-O16 61° | 4.6 |
| 3 | C1-C2-C5-C6 179°; C8-C9-S10-O11 150°; C9-S10-N13-C14 63°; S10-N13-C14-C15 176°; N13-C14-C15-O16 61° | 5.0 |
| 4 | C1-C2-C5-C6 -2°; C8-C9-S10-O11 -161°; C9-S10-N13-C14 61°; S10-N13-C14-C15 157°; N13-C14-C15-O16 -63° | 7.1 |
| 5 | C1-C2-C5-C6 121°; C8-C9-S10-O11 34°; C9-S10-N13-C14 -74°; S10-N13-C14-C15 -82°; N13-C14-C15-O16 81°; hydrogen bond O16-H···O12 1.90 Å | 7.5 |